A relaxed molecule: calculated positions (Å); atoms in no particular order

21
C5H12NO2P
H 0.808 2.101 -0.046
C 0.155 -0.826 0.409
H 1.822 -2.103 -1.798
H -1.778 -0.671 -1.525
C -1.025 -0.103 0.966
H -0.126 -1.853 0.171
N -0.837 0.576 2.034
P 0.710 -0.040 -1.175
O -2.030 1.231 2.412
C 2.160 -1.104 -1.526
H 0.963 -0.826 1.141
H -2.629 0.873 -0.040
C 1.547 1.442 -0.499
H 2.823 -1.173 -0.662
C -2.354 -0.145 0.248
O -2.369 -1.027 -0.853
H 2.716 -0.694 -2.368
H 2.035 1.982 -1.309
H -3.116 -0.489 0.945
H -1.766 1.675 3.221
H 2.289 1.174 0.255

Bonds of each atom but hydrogen, with their lengths:
C2: C5 1.492, H6 1.091, P8 1.853, H11 1.090
C5: C2 1.492, N7 1.279, C15 1.511
N7: C5 1.279, O9 1.413
P8: C2 1.853, C10 1.832, C13 1.831
O9: N7 1.413, H20 0.960
C10: H3 1.089, P8 1.832, H14 1.091, H17 1.089
C13: H1 1.089, P8 1.831, H18 1.089, H21 1.091
C15: C5 1.511, H12 1.093, O16 1.411, H19 1.088
O16: H4 0.963, C15 1.411

Double bond: C5=N7

C5=N7 E: C2 and O9 on opposite sides

SMILES: CP(C)C/C(CO)=N/O

Atoms in the order of the SMILES: C10, P8, C13, C2, C5, C15, O16, N7, O9